Bond dissociation enthalpies of FCCSC1CC1, computed (isolated molecules, 298.15 K, ±0.4 kcal/mol):

bond: radicals formed, bond dissociation enthalpy (kcal/mol)
- C-F: [F] + [CH2]CSC1CC1, 111.8
- C-H: FCCSC1[CH]C1 + [H], 108.7
- C-H: FCCS[C]1CC1 + [H], 100.0
- C-H: F[CH]CSC1CC1 + [H], 98.4
- C-H: FC[CH]SC1CC1 + [H], 92.9
- C-C: [CH2]F + [CH2]SC1CC1, 84.8
- C-S: FCC[S] + [CH]1CC1, 83.4
- C-S: [CH2]CF + [S]C1CC1, 71.1